Calculated effects of one substituent (gas phase, 298.15 K, from a machine-learned potential, ±3 kJ/mol)

**Bond dissociation enthalpy**

{"substituent": "acetoxy", "molecule": "COC(=O)C(COC(C)=O)(OC)OC", "product": "[CH2]OC(COC(C)=O)(OC)C(=O)OC + [H]", "bond_dissociation_enthalpy_kj_per_mol": 408.1}
{"substituent": "methylthio", "molecule": "COC(=O)C(CSC)(OC)OC", "product": "[CH2]OC(CSC)(OC)C(=O)OC + [H]", "bond_dissociation_enthalpy_kj_per_mol": 409.1}
{"substituent": "H", "molecule": "COC(=O)C(C)(OC)OC", "product": "[CH2]OC(C)(OC)C(=O)OC + [H]", "bond_dissociation_enthalpy_kj_per_mol": 404.2}
{"substituent": "vinyl", "molecule": "C=CCC(OC)(OC)C(=O)OC", "product": "[CH2]OC(CC=C)(OC)C(=O)OC + [H]", "bond_dissociation_enthalpy_kj_per_mol": 400.4}
{"substituent": "ethynyl", "molecule": "C#CCC(OC)(OC)C(=O)OC", "product": "C#CCC(O[CH2])(OC)C(=O)OC + [H]", "bond_dissociation_enthalpy_kj_per_mol": 407.7}
{"substituent": "trimethylsilyl", "molecule": "COC(=O)C(C[Si](C)(C)C)(OC)OC", "product": "[CH2]OC(C[Si](C)(C)C)(OC)C(=O)OC + [H]", "bond_dissociation_enthalpy_kj_per_mol": 404.4}

**Deprotonation enthalpy**

{"substituent": "benzyl", "molecule": "COC(=O)COC(=O)C(O)Cc1ccccc1", "product": "COC(=O)COC(=O)C([O-])Cc1ccccc1", "deprotonation_enthalpy_kj_per_mol": 1511.0}
{"substituent": "carbamoyl", "molecule": "COC(=O)COC(=O)C(O)C(N)=O", "product": "COC(=O)COC(=O)C([O-])C(N)=O", "deprotonation_enthalpy_kj_per_mol": 1476.0}
{"substituent": "formyl", "molecule": "COC(=O)COC(=O)C(O)C=O", "product": "COC(=O)COC(=O)C([O-])C=O", "deprotonation_enthalpy_kj_per_mol": 1486.7}
{"substituent": "H", "molecule": "COC(=O)COC(=O)CO", "product": "COC(=O)COC(=O)C[O-]", "deprotonation_enthalpy_kj_per_mol": 1524.2}
{"substituent": "hydroxymethyl", "molecule": "COC(=O)COC(=O)C(O)CO", "product": "COC(=O)COC(=O)C([O-])CO", "deprotonation_enthalpy_kj_per_mol": 1493.1}
{"substituent": "tert-butyl", "molecule": "COC(=O)COC(=O)C(O)C(C)(C)C", "product": "COC(=O)COC(=O)C([O-])C(C)(C)C", "deprotonation_enthalpy_kj_per_mol": 1523.3}
{"substituent": "isopropyl", "molecule": "COC(=O)COC(=O)C(O)C(C)C", "product": "COC(=O)COC(=O)C([O-])C(C)C", "deprotonation_enthalpy_kj_per_mol": 1532.1}
{"substituent": "acetyl", "molecule": "COC(=O)COC(=O)C(O)C(C)=O", "product": "COC(=O)COC(=O)C([O-])C(C)=O", "deprotonation_enthalpy_kj_per_mol": 1499.9}
{"substituent": "methoxycarbonyl", "molecule": "COC(=O)COC(=O)C(O)C(=O)OC", "product": "COC(=O)COC(=O)C([O-])C(=O)OC", "deprotonation_enthalpy_kj_per_mol": 1507.2}
{"substituent": "hydroxy", "molecule": "COC(=O)COC(=O)C(O)O", "product": "COC(=O)COC(=O)C([O-])O", "deprotonation_enthalpy_kj_per_mol": 1478.9}
{"substituent": "aminomethyl", "molecule": "COC(=O)COC(=O)C(O)CN", "product": "COC(=O)COC(=O)C([O-])CN", "deprotonation_enthalpy_kj_per_mol": 1525.4}
{"substituent": "ethynyl", "molecule": "C#CC(O)C(=O)OCC(=O)OC", "product": "C#CC([O-])C(=O)OCC(=O)OC", "deprotonation_enthalpy_kj_per_mol": 1506.8}

**Loss of hydrogen from the alcohol**

{"substituent": "4-pyridyl", "molecule": "N#Cc1ccc(C(O)Cc2ccncc2)cc1", "product": "N#Cc1ccc(C(=O)Cc2ccncc2)cc1 + [H][H]", "reaction_enthalpy_kj_per_mol": 65.1}
{"substituent": "chloromethyl", "molecule": "N#Cc1ccc(C(O)CCCl)cc1", "product": "N#Cc1ccc(C(=O)CCCl)cc1 + [H][H]", "reaction_enthalpy_kj_per_mol": 62.6}
{"substituent": "H", "molecule": "CC(O)c1ccc(C#N)cc1", "product": "CC(=O)c1ccc(C#N)cc1 + [H][H]", "reaction_enthalpy_kj_per_mol": 55.8}
{"substituent": "methoxymethyl", "molecule": "COCCC(O)c1ccc(C#N)cc1", "product": "COCCC(=O)c1ccc(C#N)cc1 + [H][H]", "reaction_enthalpy_kj_per_mol": 67.4}
{"substituent": "4-fluorophenyl", "molecule": "N#Cc1ccc(C(O)Cc2ccc(F)cc2)cc1", "product": "N#Cc1ccc(C(=O)Cc2ccc(F)cc2)cc1 + [H][H]", "reaction_enthalpy_kj_per_mol": 64.3}
{"substituent": "aminomethyl", "molecule": "N#Cc1ccc(C(O)CCN)cc1", "product": "N#Cc1ccc(C(=O)CCN)cc1 + [H][H]", "reaction_enthalpy_kj_per_mol": 66.4}